# Conformers, calculated (isolated molecules, atoms numbered as in the SMILES, hydrogens last, ±0.4 kJ/mol)

## O=C(O)[C@@H]1CC[C@H](Br)C1

{"conformer": "1", "shape": "O1-C2-O3-H10 -1°; O1-C2-C4-C5 133°", "delta_e_kj_per_mol": 0.00}
{"conformer": "2", "shape": "O1-C2-O3-H10 -1°; O1-C2-C4-C5 94°", "delta_e_kj_per_mol": 1.37}
{"conformer": "3", "shape": "O1-C2-O3-H10 2°; O1-C2-C4-C5 -7°", "delta_e_kj_per_mol": 4.29}
{"conformer": "4", "shape": "O1-C2-O3-H10 1°; O1-C2-C4-C5 -101°", "delta_e_kj_per_mol": 4.94}
{"conformer": "5", "shape": "O1-C2-O3-H10 -2°; O1-C2-C4-C5 178°", "delta_e_kj_per_mol": 9.54}

## O=C(O)[C@@H]1CC[C@@H](C(F)(F)F)C1

{"conformer": "1", "shape": "O1-C2-O3-H13 -1°; O1-C2-C4-C5 100°; C6-C7-C8-F9 58°", "delta_e_kj_per_mol": 0.00}
{"conformer": "2", "shape": "O1-C2-O3-H13 1°; O1-C2-C4-C5 27°; C6-C7-C8-F9 179°", "delta_e_kj_per_mol": 0.46}
{"conformer": "3", "shape": "O1-C2-O3-H13 0°; O1-C2-C4-C5 -112°; C6-C7-C8-F9 -62°", "delta_e_kj_per_mol": 3.28}
{"conformer": "4", "shape": "O1-C2-O3-H13 179°; O1-C2-C4-C5 101°; C6-C7-C8-F9 179°", "delta_e_kj_per_mol": 21.10}
{"conformer": "5", "shape": "O1-C2-O3-H13 179°; O1-C2-C4-C5 97°; C6-C7-C8-F9 -180°", "delta_e_kj_per_mol": 21.20}

## O=C(O)[C@@H]1CC[C@H](C(F)(F)F)C1

{"conformer": "1", "shape": "O1-C2-O3-H13 1°; O1-C2-C4-C5 7°; C6-C7-C8-F9 -179°", "delta_e_kj_per_mol": 0.00}
{"conformer": "2", "shape": "O1-C2-O3-H13 -1°; O1-C2-C4-C5 100°; C6-C7-C8-F9 -59°", "delta_e_kj_per_mol": 1.48}
{"conformer": "3", "shape": "O1-C2-O3-H13 -1°; O1-C2-C4-C5 -131°; C6-C7-C8-F9 62°", "delta_e_kj_per_mol": 3.35}
{"conformer": "4", "shape": "O1-C2-O3-H13 -180°; O1-C2-C4-C5 6°; C6-C7-C8-F9 -58°", "delta_e_kj_per_mol": 21.50}
{"conformer": "5", "shape": "O1-C2-O3-H13 179°; O1-C2-C4-C5 99°; C6-C7-C8-F9 62°", "delta_e_kj_per_mol": 21.64}

## O=C(O)[C@@H]1CC[C@@H](Cl)C1

{"conformer": "1", "shape": "O1-C2-O3-H10 1°; O1-C2-C4-C5 15°", "delta_e_kj_per_mol": 0.00}
{"conformer": "2", "shape": "O1-C2-O3-H10 0°; O1-C2-C4-C5 -123°", "delta_e_kj_per_mol": 3.31}
{"conformer": "3", "shape": "O1-C2-O3-H10 -1°; O1-C2-C4-C5 99°", "delta_e_kj_per_mol": 3.78}
{"conformer": "4", "shape": "O1-C2-O3-H10 1°; O1-C2-C4-C5 26°", "delta_e_kj_per_mol": 4.16}
{"conformer": "5", "shape": "O1-C2-O3-H10 179°; O1-C2-C4-C5 96°", "delta_e_kj_per_mol": 18.80}

## O=C(O)[C@@H]1CC[C@H](Cl)C1

{"conformer": "1", "shape": "O1-C2-O3-H10 1°; O1-C2-C4-C5 -15°", "delta_e_kj_per_mol": 0.00}
{"conformer": "2", "shape": "O1-C2-O3-H10 -1°; O1-C2-C4-C5 91°", "delta_e_kj_per_mol": 1.82}
{"conformer": "3", "shape": "O1-C2-O3-H10 0°; O1-C2-C4-C5 -126°", "delta_e_kj_per_mol": 4.47}
{"conformer": "4", "shape": "O1-C2-O3-H10 180°; O1-C2-C4-C5 -113°", "delta_e_kj_per_mol": 11.88}
{"conformer": "5", "shape": "O1-C2-O3-H10 -178°; O1-C2-C4-C5 134°", "delta_e_kj_per_mol": 21.41}

## O=C(O)[C@@H]1CC[C@@H](O)C1

{"conformer": "1", "shape": "O1-C2-O3-H10 -1°; O1-C2-C4-C5 92°; C6-C7-O8-H17 -63°", "delta_e_kj_per_mol": 0.00}
{"conformer": "2", "shape": "O1-C2-O3-H10 1°; O1-C2-C4-C5 19°; C6-C7-O8-H17 175°", "delta_e_kj_per_mol": 1.15}
{"conformer": "3", "shape": "O1-C2-O3-H10 -1°; O1-C2-C4-C5 102°; C6-C7-O8-H17 -173°", "delta_e_kj_per_mol": 4.75}
{"conformer": "4", "shape": "O1-C2-O3-H10 0°; O1-C2-C4-C5 104°; C6-C7-O8-H17 -71°", "delta_e_kj_per_mol": 5.65}
{"conformer": "5", "shape": "O1-C2-O3-H10 0°; O1-C2-C4-C5 52°; C6-C7-O8-H17 -171°", "delta_e_kj_per_mol": 7.13}